## Calculated enthalpies of isomers of C12H19N5S (gas phase, 298.15 K, ±1.2 kJ/mol)

isomer: relative enthalpy (kJ/mol)
- NNc1nccc(S[C@H]2CCC[C@@H]3CNC[C@H]32)n1: 6
- NNc1nccc(S[C@H]2CCC[C@H]3CNC[C@H]32)n1: 16
- NNc1nccc(S[C@H]2CCC[C@@H]3CNC[C@@H]32)n1: 0
- NNc1nccc(S[C@H]2CCC[C@H]3CNC[C@@H]32)n1: 0